# Enthalpies of isomers of C11H11N3O, computed (isolated molecules, 298.15 K, ±0.7 kcal/mol)

{"isomer": "CC(=O)c1cc(-c2ccc(N)cc2)n[nH]1", "relative_enthalpy_kcal_per_mol": 0.0}
{"isomer": "CC(=O)c1cc(-c2ccc(N)cc2)[nH]n1", "relative_enthalpy_kcal_per_mol": 0.9}
{"isomer": "Nc1ccc(-c2cc([C@@H]3CO3)n[nH]2)cc1", "relative_enthalpy_kcal_per_mol": 32.3}